Molecules in contact, calculated (isolated molecules, best geometry found, against the relaxed molecules far apart, ±0.1 kcal/mol):

pair: energy gained on contact (kcal/mol) | closest contact
FCCCBr with Cc1ccccc1 (toluene): 4.9 | H···C 2.69 Å
NC=O (formamide) with N#Cc1ccccc1 (benzonitrile): 8.5 | H···N 2.10 Å

19
NC=O and N#Cc1ccccc1, energy gained on contact 8.5 kcal/mol
N -2.987 1.020 2.274
C -1.842 1.215 2.950
O -0.735 0.893 2.560
H -2.972 0.592 1.359
H -3.857 1.328 2.663
H -1.993 1.705 3.923
N -2.449 -0.206 -0.507
C -1.319 -0.312 -0.738
C 0.083 -0.436 -1.013
C 0.507 -0.839 -2.281
C 1.866 -0.950 -2.538
C 2.790 -0.661 -1.537
C 2.358 -0.262 -0.276
C 1.002 -0.145 -0.002
H -0.222 -1.060 -3.046
H 2.204 -1.261 -3.516
H 3.847 -0.749 -1.741
H 3.078 -0.041 0.498
H 0.641 0.169 0.968